Bond dissociation enthalpies of CC(=O)c1ccc(CC(=O)O)cc1, computed (isolated molecules, 298.15 K, ±0.6 kcal/mol)

bond: radicals formed; bond dissociation enthalpy (kcal/mol)
C-C: [CH2]c1ccc(C(C)=O)cc1 + O=[C]O; 78.3
C-H: CC(=O)c1ccc([CH]C(=O)O)cc1 + [H]; 83.5
C-C: [CH3] + O=[C]c1ccc(CC(=O)O)cc1; 85.0
C-H: [CH2]C(=O)c1ccc(CC(=O)O)cc1 + [H]; 96.7
C-C: C[C]=O + O=C(O)Cc1cc[c]cc1; 98.0
C-C: CC(=O)c1cc[c]cc1 + [CH2]C(=O)O; 98.1
C-O: CC(=O)c1ccc(C[C]=O)cc1 + [OH]; 108.7
O-H: CC(=O)c1ccc(CC([O])=O)cc1 + [H]; 109.2
C-H: CC(=O)c1[c]cc(CC(=O)O)cc1 + [H]; 111.9
C-H: CC(=O)c1c[c]c(CC(=O)O)cc1 + [H]; 112.6